Computed acidities (gas phase, 298.15 K, from a machine-learned potential, ±0.5 kcal/mol)

**C#CCC(=CCC#N)C1CC1**

{"ion_formed": "C#CCC(=C[CH-]C#N)C1CC1", "atom": "C", "deprotonation_enthalpy_kcal_per_mol": 350.8}
{"ion_formed": "[C-]#CCC(=CCC#N)C1CC1", "atom": "C", "deprotonation_enthalpy_kcal_per_mol": 370.6}

**O=C(O)c1c[nH]c2cc(Cl)ccc12**

{"ion_formed": "O=C(O)c1c[n-]c2cc(Cl)ccc12", "atom": "N", "deprotonation_enthalpy_kcal_per_mol": 331.0}
{"ion_formed": "O=C([O-])c1c[nH]c2cc(Cl)ccc12", "atom": "O", "deprotonation_enthalpy_kcal_per_mol": 339.9}

**O=C(CC(F)(F)F)NCS**

{"ion_formed": "O=C(CC(F)(F)F)NC[S-]", "atom": "S", "deprotonation_enthalpy_kcal_per_mol": 338.7}
{"ion_formed": "O=C(CC(F)(F)F)[N-]CS", "atom": "N", "deprotonation_enthalpy_kcal_per_mol": 342.3}
{"ion_formed": "O=C([CH-]C(F)(F)F)NCS", "atom": "C", "deprotonation_enthalpy_kcal_per_mol": 348.9}

**CNCC1(F)CS1**

{"ion_formed": "C[N-]CC1(F)CS1", "atom": "N", "deprotonation_enthalpy_kcal_per_mol": 382.1}

**CCC(O)C[N+](=O)[O-]**

{"ion_formed": "CCC(O)[CH-][N+](=O)[O-]", "atom": "C", "deprotonation_enthalpy_kcal_per_mol": 346.8}
{"ion_formed": "CCC([O-])C[N+](=O)[O-]", "atom": "O", "deprotonation_enthalpy_kcal_per_mol": 358.5}

**C=CC(NC=CC=O)Oc1ccccc1**

{"ion_formed": "C=CC([N-]C=CC=O)Oc1ccccc1", "atom": "N", "deprotonation_enthalpy_kcal_per_mol": 340.4}

**COC(=O)c1cc(S)n[nH]1**

{"ion_formed": "COC(=O)c1cc([S-])n[nH]1", "atom": "S", "deprotonation_enthalpy_kcal_per_mol": 338.7}
{"ion_formed": "COC(=O)c1cc(S)n[n-]1", "atom": "N", "deprotonation_enthalpy_kcal_per_mol": 339.2}